Calculated positions (Å) and forces (eV/Å, ±0.009), distorted molecules. Atoms in the order of the SMILES, hydrogens last

# C=C/C=C(/C)[N+](=O)[O-]

Energy above the relaxed shape: 0.32 eV

Positions:
C1 1.04 0.46 -2.60
C2 1.06 0.18 -1.30
C3 -0.16 0.15 -0.54
C4 -0.38 -0.11 0.79
C5 -1.66 -0.09 1.43
N6 0.77 -0.49 1.69
O7 1.88 -0.17 1.40
O8 0.42 -1.05 2.69
H9 0.16 0.70 -3.09
H10 1.96 0.40 -3.22
H11 2.01 -0.08 -0.82
H12 -1.05 0.41 -1.06
H13 -2.41 0.33 0.73
H14 -1.94 -1.10 1.74
H15 -1.75 0.51 2.32

Forces:
C1 2.01 -0.34 -0.68
C2 1.23 -0.61 0.72
C3 -0.12 -0.17 2.30
C4 3.00 0.50 -2.34
C5 -2.54 -0.13 0.41
N6 -2.61 0.98 -1.57
O7 1.84 0.26 -0.29
O8 0.04 -1.17 1.89
H9 -1.40 0.40 -0.82
H10 -0.79 0.16 0.64
H11 -0.76 0.19 -0.23
H12 -0.50 0.12 -0.44
H13 0.37 -0.53 0.32
H14 -0.21 0.15 -0.15
H15 0.45 0.19 0.22

Bond to hydrogen, length, relaxed length, force on H away from its neighbour:
C1–H9 1.04 1.08 1.67
C1–H10 1.11 1.07 -1.02
C2–H11 1.10 1.08 -0.80
C3–H12 1.06 1.08 0.66
C5–H13 1.11 1.09 -0.65
C5–H14 1.09 1.08 -0.13
C5–H15 1.08 1.10 0.25

# COc1ccc(C[C@@H](C)OC(C)=O)cc1

Energy above the relaxed shape: 0.33 eV

Positions:
C1 -3.32 3.50 -2.48
O2 -3.50 2.42 -1.60
C3 -2.38 1.89 -1.04
C4 -1.08 2.32 -1.30
C5 -0.01 1.69 -0.67
C6 -0.20 0.64 0.22
C7 0.96 -0.05 0.88
C8 1.23 -1.42 0.25
C9 1.79 -1.33 -1.15
O10 2.18 -2.16 1.13
C11 1.76 -2.72 2.16
C12 2.88 -3.38 2.90
O13 0.60 -2.73 2.49
C14 -1.51 0.22 0.47
C15 -2.59 0.83 -0.15
H16 -4.31 3.81 -2.80
H17 -2.82 4.34 -1.99
H18 -2.73 3.21 -3.36
H19 -0.89 3.13 -1.99
H20 1.00 2.04 -0.88
H21 1.86 0.55 0.80
H22 0.74 -0.20 1.94
H23 0.31 -2.01 0.27
H24 1.08 -0.82 -1.79
H25 2.73 -0.78 -1.14
H26 1.97 -2.33 -1.55
H27 3.38 -4.10 2.26
H28 3.62 -2.63 3.19
H29 2.49 -3.88 3.78
H30 -1.68 -0.59 1.17
H31 -3.60 0.51 0.05

Forces:
C1 -0.01 -0.01 -0.02
O2 0.00 0.00 0.02
C3 0.03 0.02 -0.01
C4 -0.01 0.01 0.00
C5 0.01 0.02 -0.02
C6 0.01 -0.03 -0.03
C7 0.12 -0.07 0.09
C8 -0.19 -0.40 0.69
C9 0.37 -0.24 0.29
O10 1.93 3.16 -5.62
C11 -1.28 -2.01 3.52
C12 0.01 -0.19 0.32
O13 -0.95 -0.21 0.65
C14 0.00 -0.03 0.02
C15 -0.04 -0.01 0.00
H16 0.00 0.00 0.00
H17 0.00 0.01 0.00
H18 0.00 0.01 0.01
H19 0.00 -0.01 0.01
H20 -0.01 0.00 0.00
H21 -0.01 0.01 0.00
H22 0.00 0.00 -0.01
H23 -0.01 0.05 -0.02
H24 -0.02 -0.01 0.11
H25 0.00 0.00 -0.04
H26 0.00 0.00 -0.03
H27 -0.01 -0.01 0.00
H28 0.00 0.00 0.02
H29 0.04 -0.03 0.04
H30 0.00 0.00 0.00
H31 0.02 0.00 0.00

Bond to hydrogen, length, relaxed length, force on H away from its neighbour:
C1–H16 1.09 1.09 0.00
C1–H17 1.09 1.09 0.01
C1–H18 1.10 1.10 -0.01
C4–H19 1.08 1.08 -0.01
C5–H20 1.09 1.09 -0.01
C7–H21 1.08 1.08 0.00
C7–H22 1.09 1.09 -0.01
C8–H23 1.09 1.09 -0.02
C9–H24 1.08 1.08 -0.06
C9–H25 1.09 1.09 0.00
C9–H26 1.09 1.09 0.01
C12–H27 1.09 1.09 0.00
C12–H28 1.09 1.09 0.01
C12–H29 1.08 1.08 0.03
C14–H30 1.08 1.08 0.00
C15–H31 1.08 1.08 -0.02

# N#Cc1ccc([C@@H](O)COP(=O)(O)O)cc1

Energy above the relaxed shape: 1.25 eV

Positions:
N1 4.73 -0.43 3.99
C2 3.75 -0.43 3.36
C3 2.62 -0.26 2.44
C4 1.77 -1.39 2.41
C5 0.69 -1.33 1.60
C6 0.29 -0.14 0.91
C7 -0.88 -0.17 0.02
O8 -1.38 1.18 -0.07
C9 -0.53 -0.82 -1.30
O10 -1.82 -0.81 -2.07
P11 -2.28 0.54 -2.82
O12 -1.17 1.55 -2.94
O13 -3.56 1.00 -2.05
O14 -2.86 0.02 -4.27
C15 1.17 0.93 1.13
C16 2.33 0.88 1.82
H17 2.04 -2.32 2.88
H18 -0.04 -2.20 1.61
H19 -1.67 -0.68 0.56
H20 -0.99 1.60 -0.81
H21 0.26 -0.22 -1.80
H22 -0.37 -1.80 -1.10
H23 -3.30 1.24 -1.15
H24 -2.20 0.25 -4.91
H25 0.87 1.87 0.59
H26 2.96 1.77 1.96

Forces:
N1 -0.62 -0.24 -0.13
C2 0.41 1.02 -0.78
C3 1.45 -4.15 3.35
C4 0.97 0.70 -0.68
C5 -3.07 -0.53 -0.76
C6 3.03 -1.58 2.02
C7 -0.35 1.76 1.08
O8 -1.08 -1.55 0.93
C9 -2.43 4.12 -0.66
O10 0.98 0.52 -0.42
P11 1.74 0.12 -1.48
O12 -1.68 -1.66 0.26
O13 -0.13 -0.19 -0.57
O14 -0.18 0.56 3.17
C15 -2.87 1.69 -3.13
C16 0.80 2.83 0.03
H17 0.08 0.07 0.35
H18 0.92 0.82 -0.26
H19 -0.17 -0.48 -0.40
H20 0.97 1.09 -1.81
H21 -0.62 -0.94 0.09
H22 1.02 -2.91 0.03
H23 0.04 0.01 0.17
H24 0.71 0.29 -0.84
H25 0.52 -0.67 0.71
H26 -0.44 -0.67 -0.25

Bond to hydrogen, length, relaxed length, force on H away from its neighbour:
C4–H17 1.08 1.08 0.11
C5–H18 1.14 1.09 -1.22
C7–H19 1.08 1.09 0.15
O8–H20 0.94 0.97 2.32
C9–H21 1.11 1.09 -0.99
C9–H22 1.01 1.09 2.98
O13–H23 0.97 0.97 0.17
O14–H24 0.95 0.96 1.13
C15–H25 1.12 1.08 -1.04
C16–H26 1.10 1.08 -0.83